Enthalpies of homolysis, calculated (isolated molecules, 298.15 K, some bonds left out, ±1.9 kJ/mol)

**CN=C(CC=O)OC**

| bond | radicals formed | enthalpy of homolysis (kJ/mol) |
| --- | --- | --- |
| C-N | [CH3] + COC(=[N])CC=O | 335 |
| C-C | CN=[C]OC + [CH2]C=O | 357 |
| C-C | [CH2]C(=NC)OC + [CH]=O | 315 |
| C-O | CN=[C]CC=O + C[O] | 397 |
| C-O | CN=C([O])CC=O + [CH3] | 296 |
| C-H | [CH2]N=C(CC=O)OC + [H] | 373 |
| C-H | CN=C([CH]C=O)OC + [H] | 368 |
| C-H | CN=C(C[C]=O)OC + [H] | 375 |
| C-H | [CH2]OC(CC=O)=NC + [H] | 415 |

**COc1nnno1**

| bond | radicals formed | enthalpy of homolysis (kJ/mol) |
| --- | --- | --- |
| C-O | [CH3] + [O]c1nnno1 | 313 |
| C-H | [CH2]Oc1nnno1 + [H] | 425 |

**COC(CCC#N)OC**

| bond | radicals formed | enthalpy of homolysis (kJ/mol) |
| --- | --- | --- |
| C-O | [CH3] + COC([O])CCC#N | 346 |
| C-O | C[O] + CO[CH]CCC#N | 369 |
| C-C | CO[CH]OC + [CH2]CC#N | 378 |
| C-C | [CH2]C(OC)OC + [CH2]C#N | 354 |
| C-C | [CH2]CC(OC)OC + [C]#N | 506 |
| C-H | [CH2]OC(CCC#N)OC + [H] | 409 |
| C-H | CO[C](CCC#N)OC + [H] | 401 |
| C-H | COC([CH]CC#N)OC + [H] | 425 |
| C-H | COC(C[CH]C#N)OC + [H] | 394 |

**FC(F)c1ccsc1**

| bond | radicals formed | enthalpy of homolysis (kJ/mol) |
| --- | --- | --- |
| C-F | [F] + F[CH]c1ccsc1 | 454 |
| C-C | F[CH]F + [c]1ccsc1 | 454 |
| C-H | F[C](F)c1ccsc1 + [H] | 397 |
| C-H | FC(F)c1[c]csc1 + [H] | 486 |
| C-H | FC(F)c1c[c]sc1 + [H] | 494 |
| C-H | FC(F)c1[c]scc1 + [H] | 499 |

**C1CC2CCSC2O1**

| bond | radicals formed | enthalpy of homolysis (kJ/mol) |
| --- | --- | --- |
| C-H | [CH]1CC2CCSC2O1 + [H] | 395 |
| C-H | [CH]1COC2SCCC12 + [H] | 406 |
| C-H | C1C[C]2CCSC2O1 + [H] | 414 |
| C-H | [CH]1CSC2OCCC12 + [H] | 412 |
| C-H | [CH]1CC2CCOC2S1 + [H] | 382 |
| C-H | C1CC2CCS[C]2O1 + [H] | 393 |

**C=CCOC=CCO**

| bond | radicals formed | enthalpy of homolysis (kJ/mol) |
| --- | --- | --- |
| C-C | [CH]=C + [CH2]OC=CCO | 413 |
| C-O | [CH2]C=C + [O]C=CCO | 206 |
| C-O | C=CC[O] + [CH]=CCO | 424 |
| C-C | [CH]=COCC=C + [CH2]O | 414 |
| C-O | [CH2]C=COCC=C + [OH] | 330 |
| C-H | [CH]=CCOC=CCO + [H] | 467 |
| C-H | C=[C]COC=CCO + [H] | 458 |
| C-H | C=C[CH]OC=CCO + [H] | 347 |
| C-H | C=CCO[C]=CCO + [H] | 457 |
| C-H | C=CCOC=[C]CO + [H] | 464 |
| C-H | C=CCOC=C[CH]O + [H] | 346 |
| O-H | C=CCOC=CC[O] + [H] | 443 |